## Enthalpies of homolysis (computed, isolated molecules, 298.15 K, machine-learned potential, ±0.5 kcal/mol)

### O=C(CBr)C[N+](=O)[O-]

bond: radicals formed; enthalpy of homolysis (kcal/mol)
- C-H: O=C([CH][N+](=O)[O-])CBr + hydrogen atom, [H]; 95.5
- C-H: O=C([CH]Br)C[N+](=O)[O-] + hydrogen atom, [H]; 91.2
- C-C: O=[C]C[N+](=O)[O-] + [CH2]Br; 82.2
- C-C: O=[C]CBr + [CH2][N+](=O)[O-]; 78.7
- C-Br: [CH2]C(=O)C[N+](=O)[O-] + bromine atom, [Br]; 61.0
- C-N: [CH2]C(=O)CBr + O=[N+][O-]; 50.2

### N#CC1CCN(CO)C1

- C-C: [C]#N + OCN1C[CH]CC1; 117.8
- O-H: N#CC1CCN(C[O])C1 + hydrogen atom, [H]; 105.1
- C-H: N#CC1[CH]CN(CO)C1 + hydrogen atom, [H]; 98.9
- C-H: N#CC1CCN([CH]O)C1 + hydrogen atom, [H]; 93.9
- C-O: [CH2]N1CCC(C#N)C1 + hydroxyl radical, [OH]; 90.4
- C-H: N#CC1[CH]N(CO)CC1 + hydrogen atom, [H]; 90.3
- C-H: N#CC1C[CH]N(CO)C1 + hydrogen atom, [H]; 90.3
- C-H: N#C[C]1CCN(CO)C1 + hydrogen atom, [H]; 89.2
- C-N: N#CC1CC[N]C1 + [CH2]O; 79.2